Calculated reaction thermochemistry (gas phase, 298.15 K, ±0.04 eV)

{"reaction": "CC(=O)NC(O)Nc1ccc2n[nH]nc2c1 + methane, C ⇌ ethane, CC + O=CNC(O)Nc1ccc2n[nH]nc2c1", "type": "exchange of groups with methane", "reaction_enthalpy_ev": 0.421}
{"reaction": "CC(=O)NC(O)Oc1nc[nH]n1 + chlorine, ClCl ⇌ CC(=O)NC(O)Oc1n[nH]c(Cl)n1 + hydrogen chloride, Cl", "type": "chlorination of the aromatic ring", "reaction_enthalpy_ev": -1.118}
{"reaction": "CC(=O)NC(Oc1cc(F)cs1)C(C)C + chlorine, ClCl ⇌ CC(=O)NC(Oc1cc(F)c(Cl)s1)C(C)C + hydrogen chloride, Cl", "type": "chlorination of the aromatic ring", "reaction_enthalpy_ev": -1.025}
{"reaction": "CC(=O)NC(c1onnc1Br)P(C)C + hydrogen chloride, Cl ⇌ CC(=O)NC(c1onnc1Cl)P(C)C + hydrogen bromide, Br", "type": "exchange of bromine for chlorine", "reaction_enthalpy_ev": 0.059}
{"reaction": "CC(=O)NC1(Br)CC1Br + chlorine, ClCl ⇌ CC(=O)NC1(Br)C(Cl)C1Br + hydrogen chloride, Cl", "type": "chlorination of a saturated carbon", "reaction_enthalpy_ev": -1.069}
{"reaction": "CC(=O)NC1(C(F)(F)F)CCSC1C(=O)OCNO + water, O ⇌ acetic acid, CC(=O)O + NC1(C(F)(F)F)CCSC1C(=O)OCNO", "type": "hydrolysis of the C(=O)-N bond", "reaction_enthalpy_ev": 0.189}